**Reaction enthalpies from bond strengths, computed (isolated molecules, 298.15 K, bond dissociation enthalpies in kcal/mol, ±0.5 kcal/mol)**

O=C(CCc1ccccc1)c1ccccc1 + C → CC(=O)c1ccccc1 + CCc1ccccc1
Broken: C-C in O=C(CCc1ccccc1)c1ccccc1 85.0, C-H in C 104.7
Formed: C-C in CC(=O)c1ccccc1 84.9, C-H in CCc1ccccc1 101.8
ΔH = 189.7 - 186.7 = 3.0 kcal/mol

CC(=O)NC(CO)CO + [H][H] → CC=O + NC(CO)CO
Broken: C-N in CC(=O)NC(CO)CO 98.1, H-H in [H][H] 104.1
Formed: C-H in CC=O 89.1, N-H in NC(CO)CO 101.3
ΔH = 202.2 - 190.4 = 11.8 kcal/mol

COC(=O)CNC[N+](=O)[O-] + Cl → COC(=O)C(Cl)NC[N+](=O)[O-] + [H][H]
Broken: C-H in COC(=O)CNC[N+](=O)[O-] 83.8, Cl-H in Cl 103.0
Formed: C-Cl in COC(=O)C(Cl)NC[N+](=O)[O-] 66.6, H-H in [H][H] 104.1
ΔH = 186.8 - 170.7 = 16.1 kcal/mol

CC#CC1OC1C1CCC1 + O → OC1CCC1 + CC#CC1CO1
Broken: C-C in CC#CC1OC1C1CCC1 97.7, O-H in O 118.6
Formed: C-O in OC1CCC1 97.7, C-H in CC#CC1CO1 103.6
ΔH = 216.3 - 201.3 = 15.0 kcal/mol